## Calculated bonds broken and formed (isolated molecules, 298.15 K, bond dissociation enthalpies in kcal/mol, ±0.6 kcal/mol)

CC(=O)c1ncccc1Cc1ccccc1 + chloromethane, CCl → CCc1cccnc1C(C)=O + chlorobenzene, Clc1ccccc1; broken C-C in CC(=O)c1ncccc1Cc1ccccc1 91.1, C-Cl in chloromethane, CCl 83.6; formed C-C in CCc1cccnc1C(C)=O 78.0, C-Cl in chlorobenzene, Clc1ccccc1 96.9; ΔH 174.7 - 174.9 = -0.2 kcal/mol

CC(=O)c1ncccc1Cl + hydrogen bromide, Br → CC(=O)c1nc(Br)ccc1Cl + hydrogen, [H][H]; broken C-H in CC(=O)c1ncccc1Cl 108.2, Br-H in hydrogen bromide, Br 87.2; formed C-Br in CC(=O)c1nc(Br)ccc1Cl 77.6, H-H in hydrogen, [H][H] 104.1; ΔH 195.4 - 181.7 = 13.7 kcal/mol

CC(=O)c1ncccc1S(C)(=O)=O + chloromethane, CCl → methane, C + CC(=O)c1nccc(Cl)c1S(C)(=O)=O; broken H-C in CC(=O)c1ncccc1S(C)(=O)=O 114.5, C-Cl in chloromethane, CCl 83.6; formed H-C in methane, C 104.7, C-Cl in CC(=O)c1nccc(Cl)c1S(C)(=O)=O 92.2; ΔH 198.1 - 196.9 = 1.2 kcal/mol

CC(C)(C)c1cccnc1C=O + water, O → CC(C)(C)c1cccnc1O + formaldehyde, C=O; broken C-C in CC(C)(C)c1cccnc1C=O 86.1, O-H in water, O 118.6; formed C-O in CC(C)(C)c1cccnc1O 112.5, C-H in formaldehyde, C=O 88.1; ΔH 204.7 - 200.6 = 4.1 kcal/mol

CC(C)(C)c1cccnc1F + methane, C → neopentane, CC(C)(C)C + 2-fluoropyridine, Fc1ccccn1; broken C-C in CC(C)(C)c1cccnc1F 100.6, C-H in methane, C 104.7; formed C-C in neopentane, CC(C)(C)C 87.6, C-H in 2-fluoropyridine, Fc1ccccn1 115.0; ΔH 205.3 - 202.6 = 2.7 kcal/mol

CC(C)(C)c1cccnc1S(C)(=O)=O + chlorine, ClCl → CC(C)(C)c1c(Cl)ccnc1S(C)(=O)=O + hydrogen chloride, Cl; broken C-H in CC(C)(C)c1cccnc1S(C)(=O)=O 109.5, Cl-Cl in chlorine, ClCl 57.8; formed C-Cl in CC(C)(C)c1c(Cl)ccnc1S(C)(=O)=O 84.4, H-Cl in hydrogen chloride, Cl 103.0; ΔH 167.3 - 187.4 = -20.1 kcal/mol